**Calculated electron affinities of radicals (isolated molecules, 298.15 K, ±1.9 kJ/mol)**

{"radical": "[CH2]C(=O)C(=O)[N+](=O)[O-]", "anion": "[CH2-]C(=O)C(=O)[N+](=O)[O-]", "electron_affinity_kj_per_mol": 308.9}